Computed positions (Å), a relaxed molecule. Atoms in the order of the SMILES, hydrogens last

C#Cc1ccc(CC#N)cc1:

atom	x (Å)	y (Å)	z (Å)
C1	-0.625	0.875	-4.173
C2	-0.445	0.668	-2.999
C3	-0.232	0.425	-1.606
C4	1.057	0.183	-1.119
C5	1.260	-0.044	0.235
C6	0.188	-0.032	1.124
C7	0.413	-0.290	2.595
C8	0.329	-1.716	2.923
N9	0.264	-2.842	3.177
C10	-1.095	0.204	0.639
C11	-1.307	0.432	-0.713
H12	-0.783	1.055	-5.208
H13	1.890	0.176	-1.805
H14	2.260	-0.230	0.602
H15	-0.330	0.239	3.192
H16	1.394	0.069	2.901
H17	-1.935	0.210	1.320
H18	-2.303	0.619	-1.086